# Calculated enthalpies of homolysis (gas phase, 298.15 K, ±0.5 kcal/mol)

## C#Cc1cncc(C(C)(C)C)c1

| bond | radicals formed | enthalpy of homolysis (kcal/mol) |
| --- | --- | --- |
| C-C | [C]#C + CC(C)(C)c1c[c]cnc1 | 139.7 |
| C-H | [C]#Cc1cncc(C(C)(C)C)c1 + [H] | 131.0 |
| C-H | C#Cc1[c]c(C(C)(C)C)cnc1 + [H] | 112.1 |
| C-H | C#Cc1[c]ncc(C(C)(C)C)c1 + [H] | 108.2 |
| C-H | C#Cc1cn[c]c(C(C)(C)C)c1 + [H] | 105.8 |
| C-H | C#Cc1cncc(C([CH2])(C)C)c1 + [H] | 102.1 |
| C-C | C#Cc1c[c]cnc1 + C[C](C)C | 99.4 |
| C-C | C#Cc1cncc([C](C)C)c1 + [CH3] | 76.2 |

## O=C(O)c1csc(C2CC2)n1

| bond | radicals formed | enthalpy of homolysis (kcal/mol) |
| --- | --- | --- |
| C-H | O=C(O)c1[c]sc(C2CC2)n1 + [H] | 120.8 |
| C-C | O=C(O)c1cs[c]n1 + [CH]1CC1 | 116.8 |
| O-H | [O]C(=O)c1csc(C2CC2)n1 + [H] | 110.9 |
| C-O | O=[C]c1csc(C2CC2)n1 + [OH] | 110.6 |
| C-H | O=C(O)c1csc(C2[CH]C2)n1 + [H] | 109.2 |
| C-C | O=[C]O + [c]1csc(C2CC2)n1 | 108.1 |
| C-H | O=C(O)c1csc([C]2CC2)n1 + [H] | 98.7 |

## N#CC=CC=CCl

| bond | radicals formed | enthalpy of homolysis (kcal/mol) |
| --- | --- | --- |
| C-C | [C]#N + [CH]=CC=CCl | 133.9 |
| C-C | [CH]=CC#N + [CH]=CCl | 120.8 |
| C-H | N#CC=CC=[C]Cl + [H] | 109.7 |
| C-H | N#C[C]=CC=CCl + [H] | 107.9 |
| C-H | N#CC=[C]C=CCl + [H] | 104.4 |
| C-H | N#CC=C[C]=CCl + [H] | 103.0 |
| C-Cl | [CH]=CC=CC#N + [Cl] | 95.7 |

## CC(=O)OCNC(=O)C(N)C=O

| bond | radicals formed | enthalpy of homolysis (kcal/mol) |
| --- | --- | --- |
| N-H | CC(=O)OC[N]C(=O)C(N)C=O + [H] | 115.5 |
| C-N | [CH2]OC(C)=O + [NH]C(=O)C(N)C=O | 103.9 |
| C-N | CC(=O)OC[NH] + NC([C]=O)C=O | 103.2 |
| N-H | CC(=O)OCNC(=O)C([NH])C=O + [H] | 102.3 |
| C-O | C[C]=O + NC(C=O)C(=O)NC[O] | 100.3 |
| C-H | [CH2]C(=O)OCNC(=O)C(N)C=O + [H] | 98.5 |
| C-H | CC(=O)O[CH]NC(=O)C(N)C=O + [H] | 98.2 |
| C-C | [CH3] + NC(C=O)C(=O)NCO[C]=O | 95.2 |
| C-H | CC(=O)OCNC(=O)C(N)[C]=O + [H] | 93.4 |
| C-O | CC([O])=O + [CH2]NC(=O)C(N)C=O | 84.8 |
| C-N | CC(=O)OCNC(=O)[CH]C=O + [NH2] | 81.3 |
| C-H | CC(=O)OCNC(=O)[C](N)C=O + [H] | 73.7 |
| C-C | CC(=O)OCNC(=O)[CH]N + [CH]=O | 70.9 |
| C-C | CC(=O)OCN[C]=O + N[CH]C=O | 66.1 |